Proton affinities of Oc1cccc2cc(Cl)[nH]c12, computed (gas phase, 298.15 K, from a machine-learned potential, ±2 kJ/mol):

ion formed: atom; proton affinity (kJ/mol)
[OH2+]c1cccc2cc(Cl)[nH]c12: O; 735.6